Bonds broken and formed, computed (isolated molecules, 298.15 K, bond dissociation enthalpies in kcal/mol, machine-learned potential, ±0.5 kcal/mol)

OCCc1cc(O)on1 + [H][H] → O + OCCc1ccon1
Broken: O-C in OCCc1cc(O)on1 118.3, H-H in [H][H] 104.1
Formed: O-H in O 118.6, C-H in OCCc1ccon1 118.8
ΔH = 222.4 - 237.4 = -15.0 kcal/mol

CCCC(O)C[N+](=O)[O-] + [H][H] → CCC + O=[N+]([O-])CCO
Broken: C-C in CCCC(O)C[N+](=O)[O-] 86.0, H-H in [H][H] 104.1
Formed: C-H in CCC 101.4, C-H in O=[N+]([O-])CCO 94.5
ΔH = 190.1 - 195.9 = -5.8 kcal/mol